Isomers, computed (isolated molecules, 298.15 K)

**C10H17BO3 (±1 kJ/mol)**

isomer	relative enthalpy (kJ/mol)
C=C[C@H](OC/C=C/C1CCC1)B(O)O	0
C=C[C@H](OC/C=C\C1CCC1)B(O)O	1

**C12H15NO3S (±1.1 kJ/mol)**

isomer	relative enthalpy (kJ/mol)
O=S(=O)(N[C@H]1O[C@@H]2CCC[C@@H]21)c1ccccc1	0
O=S(=O)(N[C@H]1O[C@H]2CCC[C@@H]12)c1ccccc1	6
O=S(=O)(N[C@H]1O[C@H]2CCC[C@H]12)c1ccccc1	127
O=S(=O)(N[C@H]1O[C@@H]2CCC[C@H]21)c1ccccc1	137

**C7H10O4 (±0.9 kJ/mol)**

isomer	relative enthalpy (kJ/mol)
CO/C=C/[C@H](C=O)OC(C)=O	0
CO/C=C\[C@H](C=O)OC(C)=O	6

**C8H11NO2 (±0.9 kJ/mol)**

isomer	relative enthalpy (kJ/mol)
C=C/C=C(/C(C)=O)C(=O)CN	0
C=C/C=C(\C(C)=O)C(=O)CN	3

**C6H13NO3S (±0.9 kJ/mol)**

isomer	relative enthalpy (kJ/mol)
C[C@H]1CC[C@@H](S(N)(=O)=O)OC1	0
C[C@H]1CC[C@H](S(N)(=O)=O)OC1	1

**C13H17N3OS2 (±3 kJ/mol)**

isomer	relative enthalpy (kJ/mol)
O=C(Nc1cccs1)[C@]12CCCN[C@]13NCC[C@@H]3S2	0
CCc1c(CSc2ncns2)cccc1[C@H](N)OC	9
O=C(Cc1cnns1)N1[C@H]2CCCC[C@H]2[C@@H]2CS[C@@H]21	43

**C5H6N2O3 (±1.9 kJ/mol)**

isomer	relative enthalpy (kJ/mol)
NC(=O)/C=C/C=C/[N+](=O)[O-]	0
N#CCC/C(O)=C/[N+](=O)[O-]	1
CC(=O)NC=C=C[N+](=O)[O-]	90

**C6H8N2O3 (±0.9 kJ/mol)**

isomer	relative enthalpy (kJ/mol)
N#CC[C@H](N[C@H]1CO1)C(=O)O	0
N#CC[C@H](N[C@@H]1CO1)C(=O)O	4